Reaction enthalpies from bond strengths, calculated (isolated molecules, 298.15 K, bond dissociation enthalpies in kcal/mol, ±0.5 kcal/mol)

CC(CC1CC1)C(F)(F)F + Br (hydrogen bromide) → BrCC1CC1 + CCC(F)(F)F
Broken: C-C in CC(CC1CC1)C(F)(F)F 87.5, Br-H in Br (hydrogen bromide) 87.2
Formed: C-Br in BrCC1CC1 68.8, C-H in CCC(F)(F)F 101.8
ΔH = 174.7 - 170.6 = 4.1 kcal/mol

O=CC1CCCCCC1 + F (hydrogen fluoride) → O=CF + C1CCCCCC1
Broken: C-C in O=CC1CCCCCC1 80.2, F-H in F (hydrogen fluoride) 136.3
Formed: C-F in O=CF 120.5, C-H in C1CCCCCC1 95.9
ΔH = 216.5 - 216.4 = 0.1 kcal/mol

C=CCC1NC1c1ccccc1 + OO (hydrogen peroxide) → C=CO (vinyl alcohol) + OCC1NC1c1ccccc1
Broken: C-C in C=CCC1NC1c1ccccc1 97.1, O-O in OO (hydrogen peroxide) 50.1
Formed: C-O in C=CO (vinyl alcohol) 109.7, C-O in OCC1NC1c1ccccc1 90.9
ΔH = 147.2 - 200.6 = -53.4 kcal/mol

C=CC(OC(C)=O)c1ccco1 + O (water) → CC(=O)OO (peracetic acid) + C=CCc1ccco1 (2-allylfuran)
Broken: O-C in C=CC(OC(C)=O)c1ccco1 62.9, O-H in O (water) 118.6
Formed: O-O in CC(=O)OO (peracetic acid) 45.8, C-H in C=CCc1ccco1 (2-allylfuran) 75.4
ΔH = 181.5 - 121.2 = 60.3 kcal/mol